Isomers, computed (isolated molecules, 298.15 K)

C7H4N2 (±0.4 kcal/mol)

isomer	enthalpy above the lowest of these (kcal/mol)
C#Cc1c[nH]c(C#C)n1	32.0
C#Cc1cc[nH]c1C#N	0.0

C7H12OS (±0.19 kcal/mol)

isomer	enthalpy above the lowest of these (kcal/mol)
CS[C@@H]1C[C@@H]1CC(C)=O	0.1
CS[C@@H]1C[C@H]1CC(C)=O	0.0

C17H22O2S2 (±0.9 kcal/mol)

isomer	enthalpy above the lowest of these (kcal/mol)
C#C[C@@]12CCCS[C@@]1(C(=O)[C@H]1COC[C@@H]3CCSC[C@@H]31)C2	70.2
COC(=O)/C(=C/[C@@H]1CS[C@H]1S)c1ccccc1C(C)(C)C	0.0

C19H13N3 (±0.3 kcal/mol)

isomer	enthalpy above the lowest of these (kcal/mol)
C(=N/c1cncc2ccccc12)/c1cc2ccccc2cn1	4.6
C(=N\c1cncc2ccccc12)/c1cc2ccccc2cn1	0.0

C12H14O3 (±0.7 kcal/mol)

isomer	enthalpy above the lowest of these (kcal/mol)
C=CO[C@@H](/C=C/CC(C)=O)c1ccco1	53.7
C=CO[C@@H](/C=C\Oc1ccccc1)CO	46.7
COC/C=C/[C@@H](C=O)Oc1ccccc1	46.1
CO/C=C/[C@@H](C=O)c1ccc(OC)cc1	42.4
COc1ccc(/C=C/[C@@H](C=O)CO)cc1	30.8
COC/C=C/C(=O)OCc1ccccc1	21.6
CC(=O)C/C=C\[C@@H](O)Oc1ccccc1	18.7
COC(=O)C/C=C/c1ccc(OC)cc1	16.8
COC(=O)[C@@H](O)/C=C/Cc1ccccc1	10.9
COC(=O)/C=C/[C@@H](O)c1ccc(C)cc1	8.2
COc1ccc(/C=C/CCC(=O)O)cc1	5.7
O=C(O)C/C=C/[C@@H](O)Cc1ccccc1	0.0

C11H11NO5 (±0.3 kcal/mol)

isomer	enthalpy above the lowest of these (kcal/mol)
CC(=O)O/C=N/OC(=O)COc1ccccc1	2.4
CC(=O)O/C=N\OC(=O)COc1ccccc1	0.0

C8H16O3S (±0.2 kcal/mol)

isomer	enthalpy above the lowest of these (kcal/mol)
CO[C@@H]1CCC[C@H](S(C)(=O)=O)C1	1.0
CO[C@@H]1CCC[C@@H](S(C)(=O)=O)C1	0.0

C15H15N5O (±0.3 kcal/mol)

isomer	enthalpy above the lowest of these (kcal/mol)
N#C[C@@H]1CC[C@@H](Oc2cc(/N=N/c3ccccc3)c[nH]2)N1	2.4
N#C[C@@H]1CC[C@H](Oc2cc(/N=N/c3ccccc3)c[nH]2)N1	0.0